Reaction energies (calculated, isolated molecules, 298.15 K, ±0.6 kcal/mol)

reaction: reaction enthalpy (kcal/mol); Gibbs energy of reaction (kcal/mol)
CC1NC(=O)C1C + CCl (chloromethane) -> CC1C(=O)NC1CCl + C (methane): -4.1; -2.8
CC1C(=O)NC1CO + Cl (hydrogen chloride) -> CC1C(=O)NC1CCl + O (water): -5.5; -6.5
CC1C(=O)NC1(Cl)CF + Cl (hydrogen chloride) -> CC1C(=O)NC1CF + ClCl (chlorine): 31.2; 30.2
CC1NC(=O)C1C + CF (fluoromethane) -> CC1C(=O)NC1CF + C (methane): -4.9; -3.8
O=C1NC(Oc2ccccc2)C1CCl + Cl (hydrogen chloride) -> CC1C(=O)NC1Oc1ccccc1 + ClCl (chlorine): 27.4; 26.6
CC1C(=O)NC1Oc1cccc(Cl)c1 + Cl (hydrogen chloride) -> CC1C(=O)NC1Oc1ccccc1 + ClCl (chlorine): 29.2; 28.6
O=C1NC(c2ccc(Cl)cc2)C1CCl + Cl (hydrogen chloride) -> CC1C(=O)NC1c1ccc(Cl)cc1 + ClCl (chlorine): 27.9; 27.2
CC1C(=O)NC1(Cl)c1ccc(Cl)cc1 + Cl (hydrogen chloride) -> CC1C(=O)NC1c1ccc(Cl)cc1 + ClCl (chlorine): 30.7; 29.7
O=C1NCC1CCl + Cl (hydrogen chloride) -> CC1CNC1=O + ClCl (chlorine): 28.0; 27.5
CC1(Cl)CNC1=O + Cl (hydrogen chloride) -> CC1CNC1=O + ClCl (chlorine): 29.1; 28.4
O=C1NC(CCl)C1CF + Cl (hydrogen chloride) -> CC1NC(=O)C1CF + ClCl (chlorine): 27.9; 27.4
CC1NC(=O)C1C + CF (fluoromethane) -> CC1NC(=O)C1CF + C (methane): -5.1; -4.0
CC1(Cl)NC(=O)C1F + Cl (hydrogen chloride) -> CC1NC(=O)C1F + ClCl (chlorine): 31.7; 31.0
CC1NC(=O)C1(F)Cl + Cl (hydrogen chloride) -> CC1NC(=O)C1F + ClCl (chlorine): 29.6; 28.8
CC1NC(=O)C1(Cl)[Si](C)(C)C + Cl (hydrogen chloride) -> CC1NC(=O)C1[Si](C)(C)C + ClCl (chlorine): 27.8; 27.0
C[Si](C)(C)C1C(=O)NC1CCl + Cl (hydrogen chloride) -> CC1NC(=O)C1[Si](C)(C)C + ClCl (chlorine): 28.5; 28.0